Conformers, computed (isolated molecules, atoms numbered as in the SMILES, hydrogens last, machine-learned potential, ±0.1 kcal/mol):

CC(C)CNC(=O)c1cccc(C(F)(F)F)c1:

{"conformer": "1", "shape": "C1-C2-C4-N5 -62°; C2-C4-N5-C6 -78°; C4-N5-C6-O7 -4°; N5-C6-C8-C9 -156°; C11-C12-C13-F14 -88°", "energy_above_the_lowest_kcal_per_mol": 0.00}
{"conformer": "2", "shape": "C1-C2-C4-N5 174°; C2-C4-N5-C6 -81°; C4-N5-C6-O7 1°; N5-C6-C8-C9 159°; C11-C12-C13-F14 -140°", "energy_above_the_lowest_kcal_per_mol": 0.07}
{"conformer": "3", "shape": "C1-C2-C4-N5 63°; C2-C4-N5-C6 -98°; C4-N5-C6-O7 -1°; N5-C6-C8-C9 -154°; C11-C12-C13-F14 28°", "energy_above_the_lowest_kcal_per_mol": 0.40}
{"conformer": "4", "shape": "C1-C2-C4-N5 -62°; C2-C4-N5-C6 -85°; C4-N5-C6-O7 0°; N5-C6-C8-C9 -28°; C11-C12-C13-F14 152°", "energy_above_the_lowest_kcal_per_mol": 0.51}
{"conformer": "5", "shape": "C1-C2-C4-N5 -177°; C2-C4-N5-C6 -99°; C4-N5-C6-O7 -3°; N5-C6-C8-C9 26°; C11-C12-C13-F14 -92°", "energy_above_the_lowest_kcal_per_mol": 0.59}

CC(C)CNC(=O)c1cccc(CO)c1:

{"conformer": "1", "shape": "C1-C2-C4-N5 62°; C2-C4-N5-C6 -104°; C4-N5-C6-O7 0°; N5-C6-C8-C9 155°; C11-C12-C13-O14 133°", "energy_above_the_lowest_kcal_per_mol": 0.00}
{"conformer": "2", "shape": "C1-C2-C4-N5 -62°; C2-C4-N5-C6 -99°; C4-N5-C6-O7 -2°; N5-C6-C8-C9 -160°; C11-C12-C13-O14 -142°", "energy_above_the_lowest_kcal_per_mol": 0.02}
{"conformer": "3", "shape": "C1-C2-C4-N5 62°; C2-C4-N5-C6 99°; C4-N5-C6-O7 0°; N5-C6-C8-C9 -26°; C11-C12-C13-O14 -49°", "energy_above_the_lowest_kcal_per_mol": 0.03}
{"conformer": "4", "shape": "C1-C2-C4-N5 175°; C2-C4-N5-C6 -78°; C4-N5-C6-O7 -4°; N5-C6-C8-C9 23°; C11-C12-C13-O14 -10°", "energy_above_the_lowest_kcal_per_mol": 0.32}
{"conformer": "5", "shape": "C1-C2-C4-N5 -62°; C2-C4-N5-C6 -85°; C4-N5-C6-O7 -1°; N5-C6-C8-C9 -26°; C11-C12-C13-O14 -13°", "energy_above_the_lowest_kcal_per_mol": 0.44}